Bonds broken and formed (calculated, isolated molecules, 298.15 K, bond dissociation enthalpies in kJ/mol, ±2 kJ/mol):

O=C(O)c1ccc(-c2cccs2)[nH]1 + C → CC(=O)O + c1c[nH]c(-c2cccs2)c1; broken C-C in O=C(O)c1ccc(-c2cccs2)[nH]1 493, C-H in C 438; formed C-C in CC(=O)O 392, C-H in c1c[nH]c(-c2cccs2)c1 501; ΔH 931 - 893 = 38 kJ/mol

CP(C)NC(C(=O)O)c1cccs1 + S → CP(C)NC(S)C(=O)O + c1ccsc1; broken C-C in CP(C)NC(C(=O)O)c1cccs1 359, S-H in S 380; formed C-S in CP(C)NC(S)C(=O)O 226, C-H in c1ccsc1 493; ΔH 739 - 719 = 20 kJ/mol